Bond strengths, calculated (isolated molecules, 298.15 K, ±0.02 eV)

OCc1ccc(C(F)(F)F)nc1:

| bond | radicals formed | bond dissociation enthalpy (eV) |
| --- | --- | --- |
| C-O | hydroxyl radical ([OH]) + [CH2]c1ccc(C(F)(F)F)nc1 | 3.517 |
| C-C | [CH2]O + FC(F)(F)c1cc[c]cn1 | 4.343 |
| C-C | OCc1cc[c]nc1 + F[C](F)F | 4.524 |
| C-F | OCc1ccc([C](F)F)nc1 + fluorine atom ([F]) | 5.152 |
| O-H | [O]Cc1ccc(C(F)(F)F)nc1 + hydrogen atom ([H]) | 4.567 |
| C-H | O[CH]c1ccc(C(F)(F)F)nc1 + hydrogen atom ([H]) | 3.556 |
| C-H | OCc1[c]cc(C(F)(F)F)nc1 + hydrogen atom ([H]) | 4.905 |
| C-H | OCc1c[c]c(C(F)(F)F)nc1 + hydrogen atom ([H]) | 4.956 |
| C-H | OCc1[c]nc(C(F)(F)F)cc1 + hydrogen atom ([H]) | 4.654 |

OCc1ccc(C2CC2)nc1:

| bond | radicals formed | bond dissociation enthalpy (eV) |
| --- | --- | --- |
| C-O | hydroxyl radical ([OH]) + [CH2]c1ccc(C2CC2)nc1 | 3.520 |
| C-C | [CH2]O + [c]1ccc(C2CC2)nc1 | 4.345 |
| C-C | OCc1cc[c]nc1 + [CH]1CC1 | 4.814 |
| O-H | [O]Cc1ccc(C2CC2)nc1 + hydrogen atom ([H]) | 4.568 |
| C-H | O[CH]c1ccc(C2CC2)nc1 + hydrogen atom ([H]) | 3.611 |
| C-H | OCc1[c]cc(C2CC2)nc1 + hydrogen atom ([H]) | 4.879 |
| C-H | OCc1c[c]c(C2CC2)nc1 + hydrogen atom ([H]) | 4.893 |
| C-H | OCc1ccc([C]2CC2)nc1 + hydrogen atom ([H]) | 4.387 |
| C-H | OCc1ccc(C2[CH]C2)nc1 + hydrogen atom ([H]) | 4.722 |
| C-H | OCc1[c]nc(C2CC2)cc1 + hydrogen atom ([H]) | 4.632 |

OCc1ccc(Cc2ccccc2)cn1:

| bond | radicals formed | bond dissociation enthalpy (eV) |
| --- | --- | --- |
| C-O | hydroxyl radical ([OH]) + [CH2]c1ccc(Cc2ccccc2)cn1 | 3.673 |
| C-C | [CH2]O + [c]1ccc(Cc2ccccc2)cn1 | 4.252 |
| C-C | OCc1cc[c]cn1 + benzyl radical ([CH2]c1ccccc1) | 4.003 |
| C-C | [CH2]c1ccc(CO)nc1 + phenyl radical ([c]1ccccc1) | 3.949 |
| O-H | [O]Cc1ccc(Cc2ccccc2)cn1 + hydrogen atom ([H]) | 4.620 |
| C-H | O[CH]c1ccc(Cc2ccccc2)cn1 + hydrogen atom ([H]) | 3.457 |
| C-H | OCc1[c]cc(Cc2ccccc2)cn1 + hydrogen atom ([H]) | 4.901 |
| C-H | OCc1c[c]c(Cc2ccccc2)cn1 + hydrogen atom ([H]) | 4.884 |
| C-H | OCc1ccc([CH]c2ccccc2)cn1 + hydrogen atom ([H]) | 3.624 |
| C-H | OCc1ccc(Cc2[c]cccc2)cn1 + hydrogen atom ([H]) | 4.884 |
| C-H | OCc1ccc(Cc2c[c]ccc2)cn1 + hydrogen atom ([H]) | 4.884 |
| C-H | OCc1ccc(Cc2cc[c]cc2)cn1 + hydrogen atom ([H]) | 4.901 |
| C-H | OCc1ccc(Cc2ccccc2)[c]n1 + hydrogen atom ([H]) | 4.697 |